Calculated bond strengths (isolated molecules, 298.15 K, ±0.6 kcal/mol):

CCC1SC(F)NCC1(C)C

| bond | radicals formed | bond dissociation enthalpy (kcal/mol) |
| --- | --- | --- |
| C-C | [CH3] + [CH2]C1SC(F)NCC1(C)C | 88.5 |
| C-C | [CH2]C + CC1(C)[CH]SC(F)NC1 | 82.6 |
| C-F | CCC1S[CH]NCC1(C)C + [F] | 107.8 |
| C-C | CCC1SC(F)NC[C]1C + [CH3] | 86.7 |
| C-H | [CH2]CC1SC(F)NCC1(C)C + [H] | 101.2 |
| C-H | C[CH]C1SC(F)NCC1(C)C + [H] | 97.1 |
| C-H | CC[C]1SC(F)NCC1(C)C + [H] | 93.5 |
| C-H | CCC1S[C](F)NCC1(C)C + [H] | 95.5 |
| N-H | CCC1SC(F)[N]CC1(C)C + [H] | 96.7 |
| C-H | CCC1SC(F)N[CH]C1(C)C + [H] | 94.4 |
| C-H | [CH2]C1(C)CNC(F)SC1CC + [H] | 101.5 |

CCCC(C)(CC(F)(F)F)c1cccc(C#N)c1

| bond | radicals formed | bond dissociation enthalpy (kcal/mol) |
| --- | --- | --- |
| C-C | [CH3] + [CH2]CC(C)(CC(F)(F)F)c1cccc(C#N)c1 | 89.2 |
| C-C | [CH2]C + [CH2]C(C)(CC(F)(F)F)c1cccc(C#N)c1 | 89.5 |
| C-C | [CH2]CC + C[C](CC(F)(F)F)c1cccc(C#N)c1 | 73.7 |
| C-C | CCC[C](CC(F)(F)F)c1cccc(C#N)c1 + [CH3] | 74.5 |
| C-C | CCC[C](C)c1cccc(C#N)c1 + [CH2]C(F)(F)F | 75.3 |
| C-C | [CH2]C(C)(CCC)c1cccc(C#N)c1 + F[C](F)F | 99.1 |
| C-F | CCCC(C)(C[C](F)F)c1cccc(C#N)c1 + [F] | 126.2 |
| C-C | CCC[C](C)CC(F)(F)F + N#Cc1c[c]ccc1 | 96.8 |
| C-C | CCCC(C)(CC(F)(F)F)c1c[c]ccc1 + [C]#N | 133.7 |
| C-H | [CH2]CCC(C)(CC(F)(F)F)c1cccc(C#N)c1 + [H] | 101.7 |
| C-H | C[CH]CC(C)(CC(F)(F)F)c1cccc(C#N)c1 + [H] | 98.2 |
| C-H | CC[CH]C(C)(CC(F)(F)F)c1cccc(C#N)c1 + [H] | 98.9 |
| C-H | [CH2]C(CCC)(CC(F)(F)F)c1cccc(C#N)c1 + [H] | 102.4 |
| C-H | CCCC(C)([CH]C(F)(F)F)c1cccc(C#N)c1 + [H] | 101.1 |
| C-H | CCCC(C)(CC(F)(F)F)c1[c]ccc(C#N)c1 + [H] | 111.5 |
| C-H | CCCC(C)(CC(F)(F)F)c1c[c]cc(C#N)c1 + [H] | 113.2 |
| C-H | CCCC(C)(CC(F)(F)F)c1cc[c]c(C#N)c1 + [H] | 114.9 |
| C-H | CCCC(C)(CC(F)(F)F)c1[c]c(C#N)ccc1 + [H] | 112.8 |

CCCC(C)(NN)c1nnc(NC)s1

| bond | radicals formed | bond dissociation enthalpy (kcal/mol) |
| --- | --- | --- |
| C-C | [CH3] + [CH2]CC(C)(NN)c1nnc(NC)s1 | 87.3 |
| C-C | [CH2]C + [CH2]C(C)(NN)c1nnc(NC)s1 | 88.2 |
| C-C | [CH2]CC + CNc1nnc([C](C)NN)s1 | 70.4 |
| C-C | CCC[C](NN)c1nnc(NC)s1 + [CH3] | 68.6 |
| C-N | CCC[C](C)c1nnc(NC)s1 + [NH]N | 52.6 |
| N-N | CCCC(C)([NH])c1nnc(NC)s1 + [NH2] | 63.7 |
| C-C | CCC[C](C)NN + CNc1nn[c]s1 | 98.2 |
| C-N | CCCC(C)(NN)c1nn[c]s1 + C[NH] | 104.0 |
| C-N | CCCC(C)(NN)c1nnc([NH])s1 + [CH3] | 71.9 |
| C-H | [CH2]CCC(C)(NN)c1nnc(NC)s1 + [H] | 101.2 |
| C-H | C[CH]CC(C)(NN)c1nnc(NC)s1 + [H] | 96.7 |
| C-H | CC[CH]C(C)(NN)c1nnc(NC)s1 + [H] | 97.9 |
| C-H | [CH2]C(CCC)(NN)c1nnc(NC)s1 + [H] | 102.3 |
| N-H | CCCC(C)([N]N)c1nnc(NC)s1 + [H] | 79.2 |
| N-H | CCCC(C)(N[NH])c1nnc(NC)s1 + [H] | 81.3 |
| N-H | CCCC(C)(NN)c1nnc([N]C)s1 + [H] | 88.5 |
| C-H | [CH2]Nc1nnc(C(C)(CCC)NN)s1 + [H] | 92.1 |